Bond lengths and angles of CC#CCC(=S)OC[Si](C)(C)C (computed, isolated molecules, atoms numbered as in the SMILES, hydrogens last):

bond: length (Å)
C1-C2: 1.460
C2#C3: 1.206
C3-C4: 1.463
C4-C5: 1.515
C5=S6: 1.631
C5-O7: 1.322
O7-C8: 1.449
C8-Si9: 1.898
Si9-C10: 1.862
Si9-C11: 1.865
Si9-C12: 1.866
C1-H13: 1.088
C1-H14: 1.089
C1-H15: 1.088
C4-H16: 1.086
C4-H17: 1.092
C8-H18: 1.090
C8-H19: 1.090
C10-H20: 1.090
C10-H21: 1.091
C10-H22: 1.092
C11-H23: 1.091
C11-H24: 1.091
C11-H25: 1.092
C12-H26: 1.091
C12-H27: 1.091
C12-H28: 1.091

angle: value (degrees)
C1-C2-C3: 179.8
C2-C3-C4: 177.0
C3-C4-C5: 110.0
C4-C5-S6: 123.7
C4-C5-O7: 109.1
S6-C5-O7: 127.3
C5-O7-C8: 120.0
O7-C8-Si9: 109.0
C8-Si9-C10: 110.3
C8-Si9-C11: 107.1
C8-Si9-C12: 107.1
C10-Si9-C11: 109.6
C10-Si9-C12: 111.3
C11-Si9-C12: 111.4